**Enthalpies of homolysis, calculated (gas phase, 298.15 K, some bonds left out, ±0.02 eV)**

O=C(C=CCO)c1ccc(F)cc1

{"bond": "C-H", "radicals_formed": "O=C(C=C[CH]O)c1ccc(F)cc1 + [H]", "enthalpy_of_homolysis_ev": 2.903}
{"bond": "C-O", "radicals_formed": "[CH2]C=CC(=O)c1ccc(F)cc1 + [OH]", "enthalpy_of_homolysis_ev": 3.302}
{"bond": "C-C", "radicals_formed": "O=[C]c1ccc(F)cc1 + [CH]=CCO", "enthalpy_of_homolysis_ev": 4.182}
{"bond": "C-C", "radicals_formed": "O=[C]C=CCO + Fc1cc[c]cc1", "enthalpy_of_homolysis_ev": 4.259}
{"bond": "C-C", "radicals_formed": "[CH]=CC(=O)c1ccc(F)cc1 + [CH2]O", "enthalpy_of_homolysis_ev": 4.295}
{"bond": "O-H", "radicals_formed": "[O]CC=CC(=O)c1ccc(F)cc1 + [H]", "enthalpy_of_homolysis_ev": 4.572}
{"bond": "C-H", "radicals_formed": "O=C([C]=CCO)c1ccc(F)cc1 + [H]", "enthalpy_of_homolysis_ev": 4.602}
{"bond": "C-H", "radicals_formed": "O=C(C=[C]CO)c1ccc(F)cc1 + [H]", "enthalpy_of_homolysis_ev": 4.627}
{"bond": "C-H", "radicals_formed": "O=C(C=CCO)c1[c]cc(F)cc1 + [H]", "enthalpy_of_homolysis_ev": 4.840}
{"bond": "C-H", "radicals_formed": "O=C(C=CCO)c1c[c]c(F)cc1 + [H]", "enthalpy_of_homolysis_ev": 4.994}
{"bond": "C-F", "radicals_formed": "O=C(C=CCO)c1cc[c]cc1 + [F]", "enthalpy_of_homolysis_ev": 5.507}

O=C(C=CCO)c1cccs1

{"bond": "C-H", "radicals_formed": "O=C(C=C[CH]O)c1cccs1 + [H]", "enthalpy_of_homolysis_ev": 2.904}
{"bond": "C-O", "radicals_formed": "[CH2]C=CC(=O)c1cccs1 + [OH]", "enthalpy_of_homolysis_ev": 3.310}
{"bond": "C-C", "radicals_formed": "O=[C]c1cccs1 + [CH]=CCO", "enthalpy_of_homolysis_ev": 4.206}
{"bond": "C-C", "radicals_formed": "[CH]=CC(=O)c1cccs1 + [CH2]O", "enthalpy_of_homolysis_ev": 4.327}
{"bond": "C-C", "radicals_formed": "O=[C]C=CCO + [c]1cccs1", "enthalpy_of_homolysis_ev": 4.512}
{"bond": "O-H", "radicals_formed": "[O]CC=CC(=O)c1cccs1 + [H]", "enthalpy_of_homolysis_ev": 4.570}
{"bond": "C-H", "radicals_formed": "O=C(C=[C]CO)c1cccs1 + [H]", "enthalpy_of_homolysis_ev": 4.625}
{"bond": "C-H", "radicals_formed": "O=C([C]=CCO)c1cccs1 + [H]", "enthalpy_of_homolysis_ev": 4.707}
{"bond": "C-H", "radicals_formed": "O=C(C=CCO)c1[c]ccs1 + [H]", "enthalpy_of_homolysis_ev": 4.984}
{"bond": "C-H", "radicals_formed": "O=C(C=CCO)c1c[c]cs1 + [H]", "enthalpy_of_homolysis_ev": 5.009}
{"bond": "C-H", "radicals_formed": "O=C(C=CCO)c1cc[c]s1 + [H]", "enthalpy_of_homolysis_ev": 5.081}

O=C(Cl)C=CC(O)C1CO1

{"bond": "C-H", "radicals_formed": "O=C(Cl)C=C[C](O)C1CO1 + [H]", "enthalpy_of_homolysis_ev": 3.061}
{"bond": "C-C", "radicals_formed": "O=C(Cl)C=C[CH]O + [CH]1CO1", "enthalpy_of_homolysis_ev": 3.245}
{"bond": "C-O", "radicals_formed": "O=C(Cl)C=C[CH]C1CO1 + [OH]", "enthalpy_of_homolysis_ev": 3.431}
{"bond": "C-Cl", "radicals_formed": "O=[C]C=CC(O)C1CO1 + [Cl]", "enthalpy_of_homolysis_ev": 3.677}
{"bond": "C-C", "radicals_formed": "[CH]=CC(=O)Cl + O[CH]C1CO1", "enthalpy_of_homolysis_ev": 4.196}
{"bond": "C-C", "radicals_formed": "O=[C]Cl + [CH]=CC(O)C1CO1", "enthalpy_of_homolysis_ev": 4.340}
{"bond": "C-H", "radicals_formed": "O=C(Cl)C=CC(O)[C]1CO1 + [H]", "enthalpy_of_homolysis_ev": 4.527}
{"bond": "C-H", "radicals_formed": "O=C(Cl)C=CC(O)C1[CH]O1 + [H]", "enthalpy_of_homolysis_ev": 4.553}
{"bond": "O-H", "radicals_formed": "[O]C(C=CC(=O)Cl)C1CO1 + [H]", "enthalpy_of_homolysis_ev": 4.751}
{"bond": "C-H", "radicals_formed": "O=C(Cl)C=[C]C(O)C1CO1 + [H]", "enthalpy_of_homolysis_ev": 4.819}
{"bond": "C-H", "radicals_formed": "O=C(Cl)[C]=CC(O)C1CO1 + [H]", "enthalpy_of_homolysis_ev": 4.949}

O=C(F)C=CCO

{"bond": "C-H", "radicals_formed": "O=C(F)C=C[CH]O + [H]", "enthalpy_of_homolysis_ev": 3.069}
{"bond": "C-O", "radicals_formed": "[CH2]C=CC(=O)F + [OH]", "enthalpy_of_homolysis_ev": 3.342}
{"bond": "C-C", "radicals_formed": "[CH]=CC(=O)F + [CH2]O", "enthalpy_of_homolysis_ev": 4.332}
{"bond": "O-H", "radicals_formed": "[O]CC=CC(=O)F + [H]", "enthalpy_of_homolysis_ev": 4.597}
{"bond": "C-C", "radicals_formed": "O=[C]F + [CH]=CCO", "enthalpy_of_homolysis_ev": 4.722}
{"bond": "C-H", "radicals_formed": "O=C(F)C=[C]CO + [H]", "enthalpy_of_homolysis_ev": 4.725}
{"bond": "C-H", "radicals_formed": "O=C(F)[C]=CCO + [H]", "enthalpy_of_homolysis_ev": 4.934}
{"bond": "C-F", "radicals_formed": "O=[C]C=CCO + [F]", "enthalpy_of_homolysis_ev": 5.246}

O=C(O)C(=O)C=CC(O)C(=O)O

{"bond": "C-C", "radicals_formed": "O=C(O)C(=O)C=C[CH]O + O=[C]O", "enthalpy_of_homolysis_ev": 2.552}
{"bond": "C-H", "radicals_formed": "O=C(O)[C](O)C=CC(=O)C(=O)O + [H]", "enthalpy_of_homolysis_ev": 2.969}
{"bond": "C-O", "radicals_formed": "O=C(O)[CH]C=CC(=O)C(=O)O + [OH]", "enthalpy_of_homolysis_ev": 3.349}
{"bond": "C-C", "radicals_formed": "O=[C]O + O=[C]C=CC(O)C(=O)O", "enthalpy_of_homolysis_ev": 3.507}
{"bond": "C-C", "radicals_formed": "[CH]=CC(=O)C(=O)O + O=C(O)[CH]O", "enthalpy_of_homolysis_ev": 3.733}
{"bond": "C-C", "radicals_formed": "O=[C]C(=O)O + [CH]=CC(O)C(=O)O", "enthalpy_of_homolysis_ev": 4.373}
{"bond": "C-O", "radicals_formed": "O=[C]C(=O)C=CC(O)C(=O)O + [OH]", "enthalpy_of_homolysis_ev": 4.646}
{"bond": "C-H", "radicals_formed": "O=C(O)C(=O)[C]=CC(O)C(=O)O + [H]", "enthalpy_of_homolysis_ev": 4.808}
{"bond": "C-O", "radicals_formed": "O=[C]C(O)C=CC(=O)C(=O)O + [OH]", "enthalpy_of_homolysis_ev": 4.819}
{"bond": "O-H", "radicals_formed": "[O]C(C=CC(=O)C(=O)O)C(=O)O + [H]", "enthalpy_of_homolysis_ev": 4.864}
{"bond": "C-H", "radicals_formed": "O=C(O)C(=O)C=[C]C(O)C(=O)O + [H]", "enthalpy_of_homolysis_ev": 4.869}
{"bond": "O-H", "radicals_formed": "[O]C(=O)C(O)C=CC(=O)C(=O)O + [H]", "enthalpy_of_homolysis_ev": 4.925}

O=C(O)C(=O)C=CC(O)F

{"bond": "C-H", "radicals_formed": "O=C(O)C(=O)C=C[C](O)F + [H]", "enthalpy_of_homolysis_ev": 3.310}
{"bond": "C-C", "radicals_formed": "O=[C]O + O=[C]C=CC(O)F", "enthalpy_of_homolysis_ev": 3.512}
{"bond": "C-O", "radicals_formed": "O=C(O)C(=O)C=C[CH]F + [OH]", "enthalpy_of_homolysis_ev": 3.548}
{"bond": "C-F", "radicals_formed": "O=C(O)C(=O)C=C[CH]O + [F]", "enthalpy_of_homolysis_ev": 3.717}
{"bond": "C-C", "radicals_formed": "O=[C]C(=O)O + [CH]=CC(O)F", "enthalpy_of_homolysis_ev": 4.294}
{"bond": "C-C", "radicals_formed": "[CH]=CC(=O)C(=O)O + O[CH]F", "enthalpy_of_homolysis_ev": 4.355}
{"bond": "C-O", "radicals_formed": "O=[C]C(=O)C=CC(O)F + [OH]", "enthalpy_of_homolysis_ev": 4.624}
{"bond": "O-H", "radicals_formed": "[O]C(F)C=CC(=O)C(=O)O + [H]", "enthalpy_of_homolysis_ev": 4.629}
{"bond": "C-H", "radicals_formed": "O=C(O)C(=O)[C]=CC(O)F + [H]", "enthalpy_of_homolysis_ev": 4.645}
{"bond": "C-H", "radicals_formed": "O=C(O)C(=O)C=[C]C(O)F + [H]", "enthalpy_of_homolysis_ev": 4.791}